Distorted molecules, computed positions (Å), relaxed positions (Å), forces (meV/Å, ±9) and work on the way back, half of force times distance (meV). Atoms in the order of the SMILES, hydrogens last

**C=CCC=C=CC[SiH3]**

atom  x (Å)   y (Å)   z (Å)   x0 (Å)  y0 (Å)  z0 (Å)  Fx (meV/Å)  Fy (meV/Å)  Fz (meV/Å)  work (meV)
C1    -3.164  1.299   2.504   -3.164  1.299   2.504   -671        -187        548         0
C2    -2.406  0.473   1.783   -2.406  0.473   1.783   -2517       885         35          0
C3    -1.259  1.031   1.159   -1.040  0.815   1.269   5966        -6135       2449        1451
C4    -1.003  0.816   -0.240  -1.003  0.816   -0.240  -1138       1226        -2174       0
C5    -0.256  0.016   -0.956  -0.256  0.016   -0.956  4           -6          634         0
C6    0.512   -0.778  -1.662  0.512   -0.778  -1.662  -16         15          -6          0
C7    1.924   -0.456  -2.066  1.924   -0.456  -2.066  -9          29          9           0
Si8   3.151   -1.434  -1.036  3.151   -1.434  -1.036  17          -15         37          0
H9    -2.814  2.286   2.775   -2.814  2.286   2.775   -87         47          -183        0
H10   -4.146  1.008   2.847   -4.146  1.008   2.847   71          -87         334         0
H11   -2.784  -0.509  1.523   -2.784  -0.509  1.523   282         58          -104        0
H12   -0.754  1.801   1.643   -0.754  1.801   1.643   32          2105        401         0
H13   -0.309  0.094   1.636   -0.309  0.094   1.636   -1958       2086        -880        0
H14   -1.662  1.516   -0.745  -1.662  1.516   -0.745  54          -42         -1062       0
H15   0.124   -1.751  -1.949  0.124   -1.751  -1.949  -17         26          -4          0
H16   2.121   0.609   -1.938  2.121   0.609   -1.938  1           -11         -1          0
H17   2.078   -0.694  -3.121  2.078   -0.694  -3.121  -5          -1          -11         0
H18   3.037   -1.037  0.381   3.037   -1.037  0.381   -3          4           -4          0
H19   4.534   -1.193  -1.498  4.534   -1.193  -1.498  -4          4           -12         0
H20   2.856   -2.877  -1.151  2.856   -2.877  -1.151  -3          -1          -5          0

Sum of the work: 1451 meV. Energy above the relaxed shape: 1881 meV

**Nc1ccc(-c2cccc(C(=O)O)c2)cc1**

atom  x (Å)   y (Å)   z (Å)   x0 (Å)  y0 (Å)  z0 (Å)  Fx (meV/Å)  Fy (meV/Å)  Fz (meV/Å)  work (meV)
N1    -2.709  4.142   0.897   -2.719  4.150   0.898   207         544         916         2
C2    -2.069  2.920   0.704   -2.070  2.934   0.681   -715        -180        -1257       14
C3    -2.634  1.968   -0.188  -2.628  1.972   -0.163  990         83          1194        18
C4    -1.941  0.782   -0.398  -1.952  0.790   -0.427  -2312       -189        -1960       40
C5    -0.706  0.553   0.127   -0.701  0.527   0.137   1582        -1081       695         21
C6    0.031   -0.695  -0.123  0.018   -0.732  -0.147  0           -1651       -637        38
C7    -0.684  -1.927  -0.315  -0.675  -1.939  -0.291  1627        1797        573         3
C8    0.007   -3.090  -0.584  -0.001  -3.124  -0.562  -3477       -2001       -80         47
C9    1.328   -3.147  -0.709  1.382   -3.132  -0.685  4332        435         -121        119
C10   2.087   -1.951  -0.539  2.082   -1.937  -0.538  -873        427         161         5
C11   3.554   -1.870  -0.678  3.559   -1.874  -0.662  128         -1280       -85         2
O12   4.214   -0.880  -0.558  4.220   -0.873  -0.550  308         674         40          3
O13   4.127   -3.081  -0.944  4.117   -3.078  -0.915  1125        501         -71         -6
C14   1.450   -0.731  -0.238  1.406   -0.748  -0.277  -1873       -1622       -476        64
C15   -0.140  1.482   0.980   -0.151  1.498   0.978   -469        1050        81          11
C16   -0.814  2.674   1.228   -0.820  2.681   1.248   1082        794         1638        16
H17   -3.704  4.103   0.774   -3.719  4.112   0.792   -161        -2          -31         1
H18   -2.477  4.617   1.778   -2.458  4.613   1.753   -125        -443        -755        9
H19   -3.586  2.127   -0.655  -3.587  2.158   -0.626  -264        152         -79         1
H20   -2.428  0.053   -1.106  -2.394  0.070   -1.102  792         695         879         21
H21   -1.729  -1.950  -0.140  -1.749  -1.952  -0.169  -785        10          -65         9
H22   -0.590  -4.040  -0.690  -0.556  -4.046  -0.664  687         1102        116         10
H23   1.916   -4.067  -0.900  1.915   -4.047  -0.892  -766        619         76          7
H24   5.104   -2.900  -1.007  5.067   -2.916  -0.971  -1397       -223        95          29
H25   1.991   0.168   -0.206  1.980   0.164   -0.196  775         851         185         -5
H26   0.797   1.291   1.469   0.807   1.317   1.446   217         -48         3           0
H27   -0.358  3.432   1.944   -0.374  3.415   1.907   -633        -1011       -1035       33

Sum of the work: 514 meV. Energy above the relaxed shape: 516 meV

**C[S@@](=O)[C@H](O)CBr**

atom  x (Å)   y (Å)   z (Å)   x0 (Å)  y0 (Å)  z0 (Å)  Fx (meV/Å)  Fy (meV/Å)  Fz (meV/Å)  work (meV)
C1    -0.368  -1.415  -1.540  -0.368  -1.415  -1.540  1940        -1416       363         0
S2    0.093   0.271   -1.143  0.093   0.271   -1.143  94          -43         11          0
O3    -1.156  1.087   -1.271  -1.156  1.087   -1.271  -25         -20         -8          0
C4    0.145   0.024   0.693   0.145   0.024   0.693   0           23          23          0
O5    -1.179  -0.028  1.111   -1.179  -0.028  1.111   -13         1           -7          0
C6    0.860   1.197   1.332   0.860   1.197   1.332   -8          3           -7          0
Br7   2.754   1.144   0.923   2.754   1.144   0.923   8           -5          -1          0
H8    -1.207  -1.705  -0.912  -1.207  -1.705  -0.912  51          -67         31          0
H9    -0.652  -1.425  -2.589  -0.652  -1.425  -2.589  70          -53         -9          0
H10   0.581   -2.126  -1.364  0.494   -2.061  -1.379  -2122       1593        -398        147
H11   0.648   -0.916  0.913   0.648   -0.916  0.913   3           -5          -9          0
H12   -1.669  0.541   0.482   -1.669  0.541   0.482   3           -5          16          0
H13   0.764   1.143   2.410   0.764   1.143   2.410   -3          -2          0           0
H14   0.472   2.145   0.968   0.472   2.145   0.968   2           -3          -4          0

Sum of the work: 147 meV. Energy above the relaxed shape: 163 meV

**CC(=O)N[C@H]1C=C[C@@H](C(F)(F)F)C=C1**

atom  x (Å)   y (Å)   z (Å)   x0 (Å)  y0 (Å)  z0 (Å)  Fx (meV/Å)  Fy (meV/Å)  Fz (meV/Å)  work (meV)
C1    2.542   2.736   -0.969  2.542   2.736   -0.969  -12         8           3           0
C2    2.284   1.252   -1.052  2.284   1.252   -1.052  -24         -10         21          0
O3    2.866   0.533   -1.844  2.866   0.533   -1.844  9           -27         -16         0
N4    1.356   0.770   -0.177  1.356   0.770   -0.177  12          23          9           0
C5    0.900   -0.613  -0.244  0.900   -0.613  -0.244  -8          98          29          0
C6    0.575   -1.089  1.137   0.575   -1.089  1.137   -102        -54         -169        0
C7    -0.641  -1.471  1.520   -0.641  -1.471  1.520   -357        71          364         0
C8    -1.824  -1.480  0.597   -1.824  -1.480  0.597   967         -2511       -710        0
C9    -3.023  -0.930  1.113   -2.901  -0.549  1.127   1613        10260       969         2060
F10   -3.998  -0.588  0.362   -3.998  -0.588  0.362   -1570       -2354       -560        0
F11   -3.273  -0.890  2.366   -3.273  -0.890  2.366   -1084       -2553       768         0
F12   -2.492  0.723   1.170   -2.492  0.723   1.170   265         -1302       -279        0
C13   -1.479  -1.118  -0.817  -1.479  -1.118  -0.817  -424        169         -69         0
C14   -0.257  -0.743  -1.190  -0.257  -0.743  -1.190  -56         -121        187         0
H15   2.111   3.211   -1.849  2.111   3.211   -1.849  1           -6          1           0
H16   3.615   2.903   -0.991  3.615   2.903   -0.991  6           -7          1           0
H17   2.118   3.190   -0.077  2.118   3.190   -0.077  -2          -1          -1          0
H18   0.791   1.422   0.341   0.791   1.422   0.341   -62         -15         6           0
H19   1.751   -1.169  -0.642  1.751   -1.169  -0.642  -8          -11         -7          0
H20   1.393   -1.101  1.846   1.393   -1.101  1.846   -52         -15         18          0
H21   -0.813  -1.795  2.537   -0.813  -1.795  2.537   21          28          -6          0
H22   -2.293  -2.469  0.616   -2.293  -2.469  0.616   904         -1671       -573        0
H23   -2.277  -1.171  -1.545  -2.277  -1.171  -1.545  14          22          2           0
H24   -0.054  -0.491  -2.223  -0.054  -0.491  -2.223  -50         -18         11          0

Sum of the work: 2060 meV. Energy above the relaxed shape: 2632 meV